# Effects of one substituent (calculated, isolated molecules, 298.15 K, from a machine-learned potential, ±2 kJ/mol)

## Bond dissociation enthalpy

substituent: molecule, product, bond dissociation enthalpy (kJ/mol)
- phenyl: Fc1cc(-c2ccccc2)on1, Fc1[c]c(-c2ccccc2)on1 + [H], 512.4
- isopropyl: CC(C)c1cc(F)no1, CC(C)c1[c]c(F)no1 + [H], 513.1
- ethyl: CCc1cc(F)no1, CCc1[c]c(F)no1 + [H], 513.2
- methyl: Cc1cc(F)no1, Cc1[c]c(F)no1 + [H], 513.3
- aminomethyl: NCc1cc(F)no1, NCc1[c]c(F)no1 + [H], 513.4
- vinyl: C=Cc1cc(F)no1, C=Cc1[c]c(F)no1 + [H], 513.8
- dimethylamino: CN(C)c1cc(F)no1, CN(C)c1[c]c(F)no1 + [H], 513.9
- benzyl: Fc1cc(Cc2ccccc2)on1, Fc1[c]c(Cc2ccccc2)on1 + [H], 515.3
- methoxy: COc1cc(F)no1, COc1[c]c(F)no1 + [H], 515.7
- amino: Nc1cc(F)no1, Nc1[c]c(F)no1 + [H], 515.8
- ethynyl: C#Cc1cc(F)no1, C#Cc1[c]c(F)no1 + [H], 516.2
- bromo: Fc1cc(Br)on1, Fc1[c]c(Br)on1 + [H], 518.1
- chloro: Fc1cc(Cl)on1, Fc1[c]c(Cl)on1 + [H], 518.6
- acetyl: CC(=O)c1cc(F)no1, CC(=O)c1[c]c(F)no1 + [H], 518.8
- formyl: O=Cc1cc(F)no1, O=Cc1[c]c(F)no1 + [H], 518.9
- carboxy: O=C(O)c1cc(F)no1, O=C(O)c1[c]c(F)no1 + [H], 519.0
- acetamido: CC(=O)Nc1cc(F)no1, CC(=O)Nc1[c]c(F)no1 + [H], 519.0
- trifluoromethyl: Fc1cc(C(F)(F)F)on1, Fc1[c]c(C(F)(F)F)on1 + [H], 519.1
- hydroxy: Oc1cc(F)no1, Oc1[c]c(F)no1 + [H], 520.0
- methylsulfonyl: CS(=O)(=O)c1cc(F)no1, CS(=O)(=O)c1[c]c(F)no1 + [H], 521.2

- formyl: O=CCNCCO, O=CCN[CH]CO + [H], 381.1
- H: CNCCO, CN[CH]CO + [H], 383.1
- isopropyl: CC(C)CNCCO, CC(C)CN[CH]CO + [H], 383.2
- methyl: CCNCCO, CCN[CH]CO + [H], 383.7
- methylsulfonyl: CS(=O)(=O)CNCCO, CS(=O)(=O)CN[CH]CO + [H], 383.7
- carbamoyl: NC(=O)CNCCO, NC(=O)CN[CH]CO + [H], 384.0
- hydroxy: OCCNCO, OC[CH]NCO + [H], 384.2
- phenyl: OCCNCc1ccccc1, OC[CH]NCc1ccccc1 + [H], 384.7
- trifluoromethyl: OCCNCC(F)(F)F, OC[CH]NCC(F)(F)F + [H], 386.3
- methylthio: CSCNCCO, CSCN[CH]CO + [H], 386.9
- cyclopropyl: OCCNCC1CC1, OC[CH]NCC1CC1 + [H], 388.1
- ethyl: CCCNCCO, CCCN[CH]CO + [H], 388.3
- ethynyl: C#CCNCCO, C#CCN[CH]CO + [H], 388.5
- vinyl: C=CCNCCO, C=CCN[CH]CO + [H], 388.8
- methoxy: COCNCCO, COCN[CH]CO + [H], 390.6
- methoxycarbonyl: COC(=O)CNCCO, COC(=O)CN[CH]CO + [H], 390.7
- dimethylamino: CN(C)CNCCO, CN(C)CN[CH]CO + [H], 391.3
- carboxy: O=C(O)CNCCO, O=C(O)CN[CH]CO + [H], 392.1
- acetyl: CC(=O)CNCCO, CC(=O)CN[CH]CO + [H], 394.6
- nitro: O=[N+]([O-])CNCCO, O=[N+]([O-])CN[CH]CO + [H], 399.7

## Deprotonation enthalpy

substituent: molecule, product, deprotonation enthalpy (kJ/mol)
- carbamoyl: COC(O)C(=O)CC(N)=O, COC(O)C(=O)[CH-]C(N)=O, 1383.0
- 2-thienyl: COC(O)C(=O)Cc1cccs1, COC(O)C(=O)[CH-]c1cccs1, 1415.4
- dihydroxyboryl: COC(O)C(=O)CB(O)O, COC(O)C(=O)[CH-]B(O)O, 1431.7
- hydroxy: COC(O)C(=O)CO, COC(O)C(=O)[CH-]O, 1452.7
- tert-butyl: COC(O)C(=O)CC(C)(C)C, COC(O)C(=O)[CH-]C(C)(C)C, 1463.2
- isopropyl: COC(O)C(=O)CC(C)C, COC(O)C(=O)[CH-]C(C)C, 1470.5
- H: COC(O)C(C)=O, [CH2-]C(=O)C(O)OC, 1480.8